## Bond lengths and angles (calculated, isolated molecules, atoms numbered as in the SMILES, hydrogens last)

### CO[C@@H]1CN(CN)CCO1

| bond | length (Å) |
| --- | --- |
| C1-O2 | 1.418 |
| O2-C3 | 1.380 |
| C3-C4 | 1.512 |
| C4-N5 | 1.457 |
| N5-C6 | 1.462 |
| C6-N7 | 1.441 |
| N5-C8 | 1.455 |
| C8-C9 | 1.514 |
| C9-O10 | 1.417 |
| O10-C3 | 1.416 |

| angle | value (degrees) |
| --- | --- |
| C1-O2-C3 | 112.9 |
| O2-C3-C4 | 108.2 |
| O2-C3-O10 | 108.9 |
| C4-C3-O10 | 110.5 |
| C3-C4-N5 | 109.6 |
| C4-N5-C6 | 110.2 |
| C4-N5-C8 | 109.3 |
| C6-N5-C8 | 112.1 |
| N5-C6-N7 | 115.2 |
| N5-C8-C9 | 109.4 |
| C8-C9-O10 | 110.8 |
| C9-O10-C3 | 110.5 |

### O=C(O)[C@@H](c1ccccc1)C(F)(F)F

| bond | length (Å) |
| --- | --- |
| O1=C2 | 1.200 |
| C2-O3 | 1.345 |
| C2-C4 | 1.515 |
| C4-C5 | 1.515 |
| C5:C6 | 1.392 |
| C6:C7 | 1.390 |
| C7:C8 | 1.390 |
| C8:C9 | 1.391 |
| C9:C10 | 1.390 |
| C4-C11 | 1.520 |
| C11-F12 | 1.328 |
| C11-F13 | 1.338 |
| C11-F14 | 1.338 |
| C10:C5 | 1.394 |

| angle | value (degrees) |
| --- | --- |
| O1-C2-O3 | 123.6 |
| O1-C2-C4 | 125.8 |
| O3-C2-C4 | 110.5 |
| C2-C4-C5 | 110.6 |
| C2-C4-C11 | 111.1 |
| C5-C4-C11 | 112.1 |
| C4-C5-C6 | 119.4 |
| C4-C5-C10 | 120.9 |
| C6-C5-C10 | 119.7 |
| C5-C6-C7 | 120.3 |
| C6-C7-C8 | 120.0 |
| C7-C8-C9 | 119.9 |
| C8-C9-C10 | 120.3 |
| C9-C10-C5 | 119.9 |

### CP(C)/C=C/[C@@H](O)C#N

| bond | length (Å) |
| --- | --- |
| C1-P2 | 1.838 |
| P2-C3 | 1.839 |
| P2-C4 | 1.819 |
| C4=C5 | 1.334 |
| C5-C6 | 1.505 |
| C6-O7 | 1.414 |
| C6-C8 | 1.477 |
| C8#N9 | 1.156 |

| angle | value (degrees) |
| --- | --- |
| C1-P2-C3 | 98.5 |
| C1-P2-C4 | 98.5 |
| C3-P2-C4 | 98.3 |
| P2-C4-C5 | 121.7 |
| C4-C5-C6 | 125.7 |
| C5-C6-O7 | 111.7 |
| C5-C6-C8 | 111.8 |
| O7-C6-C8 | 111.1 |
| C6-C8-N9 | 178.4 |

### C=CC(=O)OCc1ccc(OC)cc1

| bond | length (Å) |
| --- | --- |
| C1=C2 | 1.332 |
| C2-C3 | 1.481 |
| C3=O4 | 1.207 |
| C3-O5 | 1.343 |
| O5-C6 | 1.447 |
| C6-C7 | 1.497 |
| C7:C8 | 1.389 |
| C8:C9 | 1.394 |
| C9:C10 | 1.392 |
| C10-O11 | 1.359 |
| O11-C12 | 1.414 |
| C10:C13 | 1.397 |
| C13:C14 | 1.382 |
| C14:C7 | 1.398 |

| angle | value (degrees) |
| --- | --- |
| C1-C2-C3 | 120.3 |
| C2-C3-O4 | 125.2 |
| C2-C3-O5 | 110.5 |
| O4-C3-O5 | 124.2 |
| C3-O5-C6 | 115.6 |
| O5-C6-C7 | 111.6 |
| C6-C7-C8 | 121.2 |
| C6-C7-C14 | 120.2 |
| C8-C7-C14 | 118.5 |
| C7-C8-C9 | 121.2 |
| C8-C9-C10 | 119.5 |
| C9-C10-O11 | 124.4 |
| C9-C10-C13 | 119.9 |
| O11-C10-C13 | 115.6 |

### O=C(Nc1cc[nH]n1)N(c1cocc1O)C(F)F

| bond | length (Å) |
| --- | --- |
| O1=C2 | 1.214 |
| C2-N3 | 1.356 |
| N3-C4 | 1.393 |
| C4:C5 | 1.409 |
| C5:C6 | 1.377 |
| C6:N7 | 1.348 |
| N7:N8 | 1.347 |
| C2-N9 | 1.408 |
| N9-C10 | 1.412 |
| C10:C11 | 1.359 |
| C11:O12 | 1.344 |
| O12:C13 | 1.370 |
| C13:C14 | 1.355 |
| C14-O15 | 1.351 |
| N9-C16 | 1.408 |
| C16-F17 | 1.377 |
| C16-F18 | 1.347 |
| N8:C4 | 1.326 |
| C14:C10 | 1.438 |

| angle | value (degrees) |
| --- | --- |
| O1-C2-N3 | 124.9 |
| O1-C2-N9 | 121.6 |
| N3-C2-N9 | 113.6 |
| C2-N3-C4 | 124.3 |
| N3-C4-C5 | 130.2 |
| N3-C4-N8 | 117.0 |
| C5-C4-N8 | 112.8 |
| C4-C5-C6 | 103.5 |
| C5-C6-N7 | 107.0 |
| C6-N7-N8 | 113.0 |
| N7-N8-C4 | 103.7 |
| C2-N9-C10 | 123.3 |
| C2-N9-C16 | 117.0 |
| C10-N9-C16 | 118.2 |

### CC(C)ONc1ncc(P(C)C)[nH]1

| bond | length (Å) |
| --- | --- |
| C1-C2 | 1.512 |
| C2-C3 | 1.514 |
| C2-O4 | 1.438 |
| O4-N5 | 1.421 |
| N5-C6 | 1.398 |
| C6:N7 | 1.309 |
| N7:C8 | 1.380 |
| C8:C9 | 1.370 |
| C9-P10 | 1.794 |
| P10-C11 | 1.841 |
| P10-C12 | 1.841 |
| C9:N13 | 1.396 |
| N13:C6 | 1.348 |

| angle | value (degrees) |
| --- | --- |
| C1-C2-C3 | 112.6 |
| C1-C2-O4 | 105.0 |
| C3-C2-O4 | 110.9 |
| C2-O4-N5 | 109.2 |
| O4-N5-C6 | 109.2 |
| N5-C6-N7 | 124.2 |
| N5-C6-N13 | 122.3 |
| N7-C6-N13 | 113.4 |
| C6-N7-C8 | 103.9 |
| N7-C8-C9 | 111.8 |
| C8-C9-P10 | 129.1 |
| C8-C9-N13 | 103.9 |
| P10-C9-N13 | 127.0 |
| C9-P10-C11 | 100.7 |